Computed positions (Å), molecules relaxed and distorted. Atoms in the order of the SMILES, hydrogens last

**O=CC[N+](=O)[O-]**

Relaxed:
atom x y z
O1 -0.640 -0.248 -2.231
C2 -0.689 0.044 -1.068
C3 0.541 -0.070 -0.185
N4 0.153 0.002 1.247
O5 -0.430 1.018 1.594
O6 0.413 -0.952 1.960
H7 -1.602 0.422 -0.585
H8 1.188 0.785 -0.373
H9 1.066 -1.002 -0.359

44.6 kcal/mol higher:
atom x y z
O1 -0.626 -0.325 -2.251
C2 -0.709 0.080 -1.101
C3 0.586 -0.086 -0.158
N4 0.137 0.102 1.268
O5 -0.348 0.953 1.623
O6 0.374 -1.005 1.914
H7 -1.671 0.443 -0.565
H8 1.211 0.814 -0.378
H9 1.102 -1.025 -0.343

**c1coc(-c2ccc(-c3ccncc3)s2)c1**

Relaxed:
atom x y z
C1 3.284 3.796 0.737
C2 2.236 4.362 1.383
O3 1.151 3.543 1.348
C4 1.521 2.426 0.662
C5 0.516 1.405 0.507
C6 -0.771 1.408 0.985
C7 -1.482 0.233 0.642
C8 -0.738 -0.658 -0.090
C9 -1.138 -1.969 -0.596
C10 -2.487 -2.305 -0.732
C11 -2.826 -3.567 -1.197
N12 -1.937 -4.504 -1.540
C13 -0.650 -4.172 -1.418
C14 -0.204 -2.941 -0.957
S15 0.852 -0.040 -0.366
C16 2.820 2.529 0.265
H17 4.262 4.223 0.613
H18 2.102 5.295 1.897
H19 -1.176 2.224 1.563
H20 -2.498 0.038 0.948
H21 -3.263 -1.592 -0.495
H22 -3.869 -3.839 -1.305
H23 0.066 -4.935 -1.697
H24 0.857 -2.755 -0.865
H25 3.374 1.793 -0.291

21.7 kcal/mol higher:
atom x y z
C1 3.284 3.796 0.737
C2 2.236 4.362 1.383
O3 1.151 3.543 1.348
C4 1.476 2.559 0.745
C5 0.516 1.405 0.507
C6 -0.771 1.408 0.985
C7 -1.482 0.233 0.642
C8 -0.738 -0.658 -0.090
C9 -1.138 -1.969 -0.596
C10 -2.487 -2.305 -0.732
C11 -2.826 -3.567 -1.197
N12 -1.937 -4.504 -1.540
C13 -0.650 -4.172 -1.418
C14 -0.204 -2.941 -0.957
S15 0.852 -0.040 -0.366
C16 2.820 2.529 0.265
H17 4.262 4.223 0.613
H18 2.102 5.295 1.897
H19 -1.176 2.224 1.563
H20 -2.498 0.038 0.948
H21 -3.263 -1.592 -0.495
H22 -3.869 -3.839 -1.305
H23 0.066 -4.935 -1.697
H24 0.857 -2.755 -0.865
H25 3.374 1.793 -0.291